**Vibrations, computed (gas phase, harmonic)**

N#Cc1ccc2ccc(C(F)(F)F)cc2n1, C11H5F3N2

Vibrational wavenumbers, cm⁻¹: 21, 76, 91, 104, 171, 195, 221, 275, 334, 358, 398, 414, 438, 462, 485, 548, 554, 590, 610, 640, 663, 688, 698, 769, 788, 800, 820, 868, 935, 953, 971, 984, 998, 1080, 1144, 1166, 1182, 1204, 1224, 1233, 1276, 1309, 1345, 1374, 1424, 1461, 1484, 1551, 1604, 1643, 1683, 2287, 3189, 3192, 3210, 3220, 3226
Zero-point energy: 86.7 kcal/mol
Entropy at 298.15 K (vibrations below 60 cm^-1 counted as 60): 461.3 J/(mol K)
Rotational constants (GHz): 1.313, 0.270, 0.233

C[Si](C)(C)[C@@H]1CC[C@@H](Cl)C1, C8H17ClSi

Vibrational wavenumbers, cm⁻¹: 26, 49, 90, 131, 143, 150, 158, 168, 187, 201, 214, 281, 310, 334, 384, 520, 622, 632, 675, 695, 699, 703, 753, 764, 790, 826, 857, 860, 873, 916, 936, 947, 966, 1010, 1069, 1076, 1146, 1182, 1208, 1269, 1282, 1286, 1288, 1291, 1295, 1305, 1336, 1342, 1356, 1458, 1460, 1460, 1471, 1471, 1477, 1478, 1492, 1510, 3018, 3026, 3026, 3027, 3038, 3040, 3052, 3100, 3107, 3107, 3109, 3109, 3110, 3111, 3115, 3123, 3126
Zero-point energy: 146.1 kcal/mol
Entropy at 298.15 K (vibrations below 60 cm^-1 counted as 60): 481.9 J/(mol K)
Rotational constants (GHz): 1.737, 0.519, 0.497

O=C1OC[C@@H](B(O)O)[C@H]1c1ccco1, C8H9BO5

Vibrational wavenumbers, cm⁻¹: 37, 59, 62, 111, 135, 157, 195, 264, 282, 332, 340, 464, 538, 562, 582, 605, 615, 658, 689, 695, 725, 747, 795, 835, 851, 886, 890, 909, 944, 977, 1028, 1033, 1046, 1062, 1092, 1100, 1108, 1163, 1187, 1207, 1229, 1246, 1265, 1269, 1306, 1350, 1401, 1414, 1424, 1439, 1527, 1552, 1642, 1848, 3017, 3059, 3101, 3157, 3256, 3270, 3297, 3787, 3851
Zero-point energy: 109.6 kcal/mol
Entropy at 298.15 K (vibrations below 60 cm^-1 counted as 60): 459.7 J/(mol K)
Rotational constants (GHz): 0.801, 0.740, 0.445

c1cc2c(cn1)CCNC2, C8H10N2

Vibrational wavenumbers, cm⁻¹: 111, 151, 266, 335, 342, 421, 434, 466, 526, 604, 617, 738, 758, 815, 825, 847, 922, 945, 969, 988, 1018, 1034, 1074, 1095, 1164, 1194, 1210, 1220, 1233, 1255, 1281, 1296, 1304, 1356, 1381, 1424, 1452, 1478, 1486, 1497, 1512, 1531, 1618, 1646, 2935, 2947, 3042, 3080, 3087, 3098, 3149, 3170, 3188, 3547
Zero-point energy: 107.3 kcal/mol
Entropy at 298.15 K (vibrations below 60 cm^-1 counted as 60): 359.5 J/(mol K)
Rotational constants (GHz): 2.939, 1.153, 0.853

CP(C)N[C@@H](N)C(=O)O, C4H11N2O2P

Vibrational wavenumbers, cm⁻¹: 36, 65, 97, 164, 193, 208, 228, 243, 285, 305, 350, 386, 492, 522, 561, 608, 700, 723, 761, 774, 816, 836, 872, 884, 926, 938, 975, 1089, 1150, 1203, 1233, 1319, 1332, 1340, 1392, 1422, 1431, 1460, 1465, 1472, 1482, 1668, 1839, 3024, 3027, 3051, 3108, 3114, 3136, 3150, 3480, 3530, 3585, 3590
Zero-point energy: 103.0 kcal/mol
Entropy at 298.15 K (vibrations below 60 cm^-1 counted as 60): 431.4 J/(mol K)
Rotational constants (GHz): 2.314, 0.937, 0.755

C=C(C)[C@@H]1CCC=C[C@@H]1C(C)(C)C, C13H22

Vibrational wavenumbers, cm⁻¹: 62, 79, 123, 153, 179, 203, 215, 237, 254, 273, 288, 304, 307, 327, 353, 375, 412, 442, 452, 481, 515, 602, 638, 654, 732, 766, 775, 818, 878, 895, 929, 942, 946, 952, 958, 963, 981, 991, 1023, 1034, 1043, 1050, 1066, 1070, 1094, 1124, 1193, 1213, 1228, 1244, 1257, 1265, 1287, 1313, 1330, 1356, 1369, 1386, 1400, 1402, 1410, 1422, 1428, 1441, 1452, 1479, 1486, 1486, 1492, 1494, 1496, 1500, 1510, 1516, 1526, 1697, 1699, 2953, 3021, 3022, 3023, 3024, 3026, 3034, 3039, 3063, 3076, 3078, 3094, 3097, 3102, 3107, 3110, 3123, 3142, 3144, 3149, 3172, 3238
Zero-point energy: 201.0 kcal/mol
Entropy at 298.15 K (vibrations below 60 cm^-1 counted as 60): 477.7 J/(mol K)
Rotational constants (GHz): 1.021, 0.728, 0.559